**Isomers (computed, gas phase, 298.15 K)**

C10H9N7O (±0.8 kcal/mol)

| isomer | ΔH relative to the lowest isomer listed (kcal/mol) |
| --- | --- |
| O=C(Nc1ncn[nH]1)Nc1cccc2[nH]cnc12 | 0.0 |
| O=C(Nc1cncnn1)N1CCc2ccnnc21 | 58.1 |
| C=Cc1ncc2c(ccn2[C@H](O)c2nn[nH]n2)n1 | 72.8 |
| c1noc(CCCc2nnc3nccnc3n2)n1 | 80.9 |
| CN(C)c1onc(/N=C/c2cnncn2)c1C#N | 112.7 |

C16H25BrN2O3 (±0.3 kcal/mol)

| isomer | ΔH relative to the lowest isomer listed (kcal/mol) |
| --- | --- |
| C#C[C@]12[C@H](CO)CCCN[C@H]1N(C(=O)O)[C@@H](C(C)C)C[C@@H]2Br | 0.0 |
| C#C[C@]12[C@H](CO)CCCN[C@H]1N(C(=O)O)[C@@H](C(C)C)C[C@H]2Br | 0.6 |
| C#C[C@]12[C@H](CO)CCCN[C@H]1N(C(=O)O)[C@H](C(C)C)C[C@H]2Br | 3.7 |
| C#C[C@]12[C@H](CO)CCCN[C@@H]1N(C(=O)O)[C@H](C(C)C)C[C@H]2Br | 3.9 |

C5H7F3O (±0.19 kcal/mol)

| isomer | ΔH relative to the lowest isomer listed (kcal/mol) |
| --- | --- |
| OCC/C=C/C(F)(F)F | 0.0 |
| OCC/C=C\C(F)(F)F | 2.3 |